Bonds broken and formed, computed (gas phase, 298.15 K, bond dissociation enthalpies in kJ/mol, machine-learned potential, ±2 kJ/mol)

Sc1ccccn1 (2-mercaptopyridine) + ClCl (chlorine) → Sc1cc(Cl)ccn1 + Cl (hydrogen chloride): ΔH -121.5 kJ/mol
  broken: C-H in Sc1ccccn1 (2-mercaptopyridine) 469.4, Cl-Cl in ClCl (chlorine) 242.0
  formed: C-Cl in Sc1cc(Cl)ccn1 401.8, H-Cl in Cl (hydrogen chloride) 431.1